Bonds broken and formed (computed, gas phase, 298.15 K, bond dissociation enthalpies in kJ/mol, ±2 kJ/mol)

C1COC(C2CC2)CN1 + hydrogen bromide, Br → BrC1CNCCO1 + cyclopropane, C1CC1: ΔH 19.2 kJ/mol
  broken: C-C in C1COC(C2CC2)CN1 411.2, Br-H in hydrogen bromide, Br 364.7
  formed: C-Br in BrC1CNCCO1 302.0, C-H in cyclopropane, C1CC1 454.7